## Computed enthalpies of homolysis (gas phase, 298.15 K, machine-learned potential, ±0.5 kcal/mol)

### C=C(C)C=CCc1ccccc1

bond  radicals formed               enthalpy of homolysis (kcal/mol)
C-C   C=[C]C=CCc1ccccc1 + [CH3]     92.3
C-C   C=[C]C + [CH]=CCc1ccccc1      114.2
C-C   [CH]=CC(=C)C + [CH2]c1ccccc1  89.2
C-C   [CH2]C=CC(=C)C + [c]1ccccc1   83.8
C-H   [CH]=C(C)C=CCc1ccccc1 + [H]   112.7
C-H   [CH2]C(=C)C=CCc1ccccc1 + [H]  90.8
C-H   C=C(C)[C]=CCc1ccccc1 + [H]    103.2
C-H   C=C(C)C=[C]Cc1ccccc1 + [H]    108.2
C-H   C=C(C)C=C[CH]c1ccccc1 + [H]   78.3
C-H   C=C(C)C=CCc1[c]cccc1 + [H]    112.7
C-H   C=C(C)C=CCc1c[c]ccc1 + [H]    112.4
C-H   C=C(C)C=CCc1cc[c]cc1 + [H]    112.8

### NC(=O)c1ccc2cccnc2c1

bond  radicals formed                enthalpy of homolysis (kcal/mol)
C-N   [NH2] + O=[C]c1ccc2cccnc2c1    98.5
C-C   N[C]=O + [c]1ccc2cccnc2c1      100.9
N-H   [NH]C(=O)c1ccc2cccnc2c1 + [H]  111.0
C-H   NC(=O)c1[c]cc2cccnc2c1 + [H]   112.4
C-H   NC(=O)c1c[c]c2cccnc2c1 + [H]   113.0
C-H   NC(=O)c1ccc2[c]ccnc2c1 + [H]   112.6
C-H   NC(=O)c1ccc2c[c]cnc2c1 + [H]   113.5
C-H   NC(=O)c1ccc2cc[c]nc2c1 + [H]   106.5
C-H   NC(=O)c1[c]c2ncccc2cc1 + [H]   113.0

### COC(=O)C1CC(C#N)CO1

bond  radicals formed                enthalpy of homolysis (kcal/mol)
C-O   [CH3] + N#CC1COC(C([O])=O)C1   89.4
C-O   C[O] + N#CC1COC([C]=O)C1       100.5
C-C   CO[C]=O + N#CC1C[CH]OC1        86.8
C-C   COC(=O)C1C[CH]CO1 + [C]#N      117.5
C-H   [CH2]OC(=O)C1CC(C#N)CO1 + [H]  99.9
C-H   COC(=O)[C]1CC(C#N)CO1 + [H]    86.1
C-H   COC(=O)C1[CH]C(C#N)CO1 + [H]   99.7
C-H   COC(=O)C1C[C](C#N)CO1 + [H]    90.1
C-H   COC(=O)C1CC(C#N)[CH]O1 + [H]   96.0